Calculated bonds broken and formed (isolated molecules, 298.15 K, bond dissociation enthalpies in kJ/mol, ±1.9 kJ/mol)

CCC(O)CC#N + hydrogen chloride (Cl) -> chloromethane (CCl) + CC(O)CC#N
Broken: C-C in CCC(O)CC#N 381.6, Cl-H in hydrogen chloride (Cl) 431.1
Formed: C-Cl in chloromethane (CCl) 349.7, C-H in CC(O)CC#N 431.8
ΔH = 812.7 - 781.5 = 31.2 kJ/mol

CC#CC[N+](=O)[O-] + hydrogen ([H][H]) -> O=[NH+][O-] + CC#CC
Broken: N-C in CC#CC[N+](=O)[O-] 191.4, H-H in hydrogen ([H][H]) 435.4
Formed: N-H in O=[NH+][O-] 294.5, C-H in CC#CC 379.9
ΔH = 626.8 - 674.4 = -47.6 kJ/mol